Vibrations, computed (gas phase, harmonic)

CC(C)C[C@@H](C=O)Cc1ccccc1, C13H18O

Harmonic vibrations (cm^-1): 22, 30, 48, 58, 99, 119, 158, 211, 226, 240, 274, 303, 346, 360, 372, 411, 436, 447, 515, 580, 629, 679, 712, 765, 817, 826, 854, 859, 894, 899, 931, 932, 974, 987, 988, 994, 1006, 1019, 1044, 1050, 1097, 1122, 1148, 1169, 1173, 1199, 1202, 1211, 1236, 1263, 1299, 1319, 1338, 1351, 1368, 1372, 1390, 1403, 1408, 1422, 1429, 1479, 1487, 1494, 1495, 1502, 1511, 1518, 1534, 1633, 1654, 1778, 2899, 3021, 3023, 3025, 3026, 3029, 3046, 3073, 3080, 3096, 3103, 3108, 3112, 3164, 3172, 3186, 3195, 3207
Zero-point energy: 175.4 kcal/mol
Entropy at 298.15 K (vibrations below 60 cm^-1 counted as 60): 504.5 J/(mol K)
Rotational constants (GHz): 1.012, 0.396, 0.342

NC[C@@H](N)C(=O)OCF, C4H9FN2O2

Harmonic vibrations (cm^-1): 48, 60, 96, 119, 199, 226, 247, 291, 345, 355, 370, 496, 585, 705, 751, 843, 873, 894, 966, 981, 1071, 1090, 1102, 1148, 1163, 1188, 1196, 1303, 1309, 1319, 1388, 1406, 1420, 1463, 1499, 1521, 1671, 1673, 1818, 3039, 3077, 3107, 3110, 3182, 3498, 3500, 3584, 3585
Zero-point energy: 92.7 kcal/mol
Entropy at 298.15 K (vibrations below 60 cm^-1 counted as 60): 415.6 J/(mol K)
Rotational constants (GHz): 2.862, 0.907, 0.773

COC(=O)c1cccc(C(=O)NCCO)c1, C11H13NO4

Harmonic vibrations (cm^-1): 24, 40, 50, 71, 81, 111, 150, 158, 181, 189, 214, 258, 320, 334, 349, 391, 411, 441, 459, 478, 522, 546, 609, 664, 689, 720, 743, 796, 800, 842, 844, 894, 943, 969, 982, 1016, 1017, 1022, 1059, 1107, 1110, 1134, 1144, 1184, 1186, 1190, 1228, 1263, 1288, 1309, 1324, 1342, 1352, 1384, 1402, 1463, 1476, 1483, 1489, 1497, 1508, 1512, 1517, 1575, 1633, 1655, 1713, 1778, 2993, 3056, 3068, 3078, 3117, 3151, 3182, 3195, 3198, 3215, 3224, 3664, 3668
Zero-point energy: 146.4 kcal/mol
Entropy at 298.15 K (vibrations below 60 cm^-1 counted as 60): 528.4 J/(mol K)
Rotational constants (GHz): 1.253, 0.224, 0.194

NN[C@@]1(S(=O)(=O)[C@@H]2CC[C@H](C(F)F)S2)CC[C@@H]1F, C9H15F3N2O2S2

Harmonic vibrations (cm^-1): 23, 38, 58, 76, 97, 108, 139, 144, 164, 177, 195, 225, 250, 263, 296, 308, 338, 359, 374, 385, 411, 419, 433, 485, 510, 537, 550, 577, 582, 649, 675, 705, 761, 780, 794, 795, 856, 910, 919, 953, 964, 967, 998, 1033, 1073, 1087, 1092, 1108, 1113, 1125, 1144, 1152, 1155, 1160, 1174, 1193, 1235, 1238, 1255, 1257, 1267, 1276, 1278, 1307, 1328, 1333, 1339, 1351, 1377, 1390, 1395, 1438, 1475, 1486, 1497, 1504, 1505, 1681, 3062, 3071, 3086, 3095, 3099, 3109, 3125, 3134, 3140, 3143, 3158, 3170, 3467, 3489, 3577
Zero-point energy: 161.5 kcal/mol
Entropy at 298.15 K (vibrations below 60 cm^-1 counted as 60): 568.5 J/(mol K)
Rotational constants (GHz): 0.704, 0.234, 0.223

CC(=O)Nc1ccnn1C=O, C6H7N3O2

Harmonic vibrations (cm^-1): 34, 76, 89, 136, 144, 240, 284, 324, 353, 384, 526, 580, 608, 642, 671, 697, 778, 828, 868, 920, 928, 958, 1026, 1039, 1049, 1060, 1156, 1240, 1251, 1278, 1365, 1403, 1407, 1428, 1479, 1497, 1505, 1592, 1627, 1763, 1773, 3058, 3082, 3136, 3165, 3252, 3313, 3566
Zero-point energy: 85.2 kcal/mol
Entropy at 298.15 K (vibrations below 60 cm^-1 counted as 60): 417.5 J/(mol K)
Rotational constants (GHz): 1.822, 0.904, 0.606